A relaxed molecule: computed positions (Å); atoms in the order of the SMILES, hydrogens last

CC(=O)O/C=N\OC(=O)COC(F)(F)F

atom x y z
C1 0.749 1.806 -4.178
C2 1.575 1.511 -2.973
O3 2.726 1.770 -2.793
O4 0.796 0.858 -2.026
C5 1.415 0.516 -0.875
N6 0.829 -0.082 0.079
O7 -0.524 -0.317 -0.238
C8 -1.185 -0.968 0.769
O9 -2.339 -1.216 0.623
C10 -0.355 -1.339 1.986
O11 -1.165 -2.043 2.914
C12 -1.657 -1.297 3.914
F13 -2.488 -2.041 4.615
F14 -0.690 -0.860 4.734
F15 -2.303 -0.213 3.484
H16 -0.087 2.442 -3.895
H17 1.363 2.295 -4.923
H18 0.336 0.878 -4.569
H19 2.459 0.764 -0.766
H20 0.446 -2.008 1.689
H21 0.098 -0.457 2.430

Bonds of each atom but hydrogen, with their lengths:
C1: C2 1.490, H16 1.088, H17 1.082, H18 1.088
C2: C1 1.490, O3 1.193, O4 1.389
O3: C2 1.193
O4: C2 1.389, C5 1.351
C5: O4 1.351, N6 1.269, H19 1.079
N6: C5 1.269, O7 1.409
O7: N6 1.409, C8 1.369
C8: O7 1.369, O9 1.189, C10 1.519
O9: C8 1.189
C10: C8 1.519, O11 1.419, H20 1.085, H21 1.086
O11: C10 1.419, C12 1.341
C12: O11 1.341, F13 1.317, F14 1.341, F15 1.333
F13: C12 1.317
F14: C12 1.341
F15: C12 1.333

Double bonds: C2=O3, C5=N6, C8=O9

C5=N6 Z: O4 and O7 on the same side